## Computed tautomeric equilibria (gas phase, 298.15 K, machine-learned potential, ±0.018 eV)

tautomer A             tautomer B             ΔH (A to B) (eV)  ΔG (A to B) (eV)  B at equilibrium (%)
O=C(C=CO)CCCl          O=CC=C(O)CCCl          0.029             0.047             14
O=C(C=CO)CCCl          OC=CC(O)=CCCl          0.725             0.721             <1
O=C(C=CO)CCCl          O=CCC(O)=CCCl          0.565             0.542             <1
O=C(C=CO)CCCl          O=CCC(=O)CCCl          0.213             0.179             <1
COC(=O)CC(O)CN         COC(O)=CC(O)CN         1.017             1.046             <1
CN(C)CNC(=O)C(N)C1CC1  CN(C)CNC(O)=C(N)C1CC1  0.934             0.943             <1
CN(C)CNC(=O)C(N)C1CC1  CN(C)CNC(O)C(N)=C1CC1  1.459             1.475             <1
CN(C)CNC(=O)C(N)C1CC1  CN(C)CNC(O)C(=N)C1CC1  0.712             0.743             <1
CN(C)CNC(=O)C(N)C1CC1  CN(C)CN=C(O)C(N)C1CC1  0.445             0.464             <1